**Bond lengths and angles (computed, gas phase, atoms numbered as in the SMILES, hydrogens last)**

C=C(C)C(=O)C(=O)S:

bond    length (Å)
C1=C2   1.340
C2-C3   1.499
C2-C4   1.478
C4=O5   1.214
C4-C6   1.543
C6=O7   1.202
C6-S8   1.776
C1-H9   1.082
C1-H10  1.077
C3-H11  1.087
C3-H12  1.089
C3-H13  1.089
S8-H14  1.339

angle     value (degrees)
C1-C2-C3  123.1
C1-C2-C4  122.2
C3-C2-C4  114.6
C2-C4-O5  121.6
C2-C4-C6  122.2
O5-C4-C6  116.1
C4-C6-O7  125.4
C4-C6-S8  110.0
O7-C6-S8  124.7

C=CCCC#CB(O)O:

bond    length (Å)
C1=C2   1.332
C2-C3   1.495
C3-C4   1.536
C4-C5   1.459
C5#C6   1.212
C6-B7   1.531
B7-O8   1.366
B7-O9   1.356
C1-H10  1.080
C1-H11  1.082
C2-H12  1.086
C3-H13  1.090
C3-H14  1.092
C4-H15  1.092
C4-H16  1.090
O8-H17  0.958
O9-H18  0.960

angle     value (degrees)
C1-C2-C3  124.5
C2-C3-C4  112.4
C3-C4-C5  112.2
C4-C5-C6  178.3
C5-C6-B7  175.5
C6-B7-O8  121.0
C6-B7-O9  120.2
O8-B7-O9  118.8

C=CCCOC(=O)OC:

bond    length (Å)
C1=C2   1.332
C2-C3   1.497
C3-C4   1.519
C4-O5   1.436
O5-C6   1.332
C6=O7   1.204
C6-O8   1.331
O8-C9   1.430
C1-H10  1.080
C1-H11  1.082
C2-H12  1.084
C3-H13  1.091
C3-H14  1.093
C4-H15  1.087
C4-H16  1.087
C9-H17  1.084
C9-H18  1.086
C9-H19  1.087

angle     value (degrees)
C1-C2-C3  123.7
C2-C3-C4  112.9
C3-C4-O5  110.2
C4-O5-C6  115.6
O5-C6-O7  126.7
O5-C6-O8  107.8
O7-C6-O8  125.5
C6-O8-C9  113.7